Enthalpies of isomers (computed, isolated molecules, 298.15 K)

C11H13ClO3 (±0.7 kcal/mol)

isomer	ΔH relative to the lowest isomer listed (kcal/mol)
C[C@@H](CCl)OC(=O)COc1ccccc1	17.2
COc1ccc([C@@H](Cl)COC(C)=O)cc1	15.2
CC(=O)OCC[C@@H](Cl)Oc1ccccc1	11.5
O=C(O)C[C@@H](CO)Cc1ccc(Cl)cc1	0.0

C8H14N2O2 (±0.2 kcal/mol)

isomer	ΔH relative to the lowest isomer listed (kcal/mol)
C[C@@]1(/C=N/O)CC[C@H](/C=N/O)C1	0.6
C[C@@]1(/C=N/O)CC[C@@H](/C=N\O)C1	0.6
C[C@@]1(/C=N/O)CC[C@H](/C=N\O)C1	0.3
C[C@@]1(/C=N/O)CC[C@@H](/C=N/O)C1	0.0

C6H12N4S (±0.5 kcal/mol)

isomer	ΔH relative to the lowest isomer listed (kcal/mol)
CSc1nnnn1C(C)(C)C	6.3
CC(C)CN(C)c1nnsn1	0.0

C12H8BrClN6 (±0.3 kcal/mol)

isomer	ΔH relative to the lowest isomer listed (kcal/mol)
N#C[C@@H]1Cc2ccnc(/C(Br)=N\c3nc[nH]c3Cl)c2N1	3.3
N#C[C@@H]1Cc2ccnc(/C(Br)=N/c3nc[nH]c3Cl)c2N1	0.0

C8H12F2O2S (±0.6 kcal/mol)

isomer	ΔH relative to the lowest isomer listed (kcal/mol)
C=C[C@@H](OC/C=C/C(F)F)[S@](C)=O	83.2
C=C[C@@H](OC/C=C/[S@](C)=O)C(F)F	83.0
C=C(C)OCC(F)(F)[C@@H]1COSC1	60.8
CS(=O)(=O)[C@@H]1CCC=C[C@H]1C(F)F	37.1
CC(F)(F)[C@@H]1CC[C@@H](S)[C@H]1C(=O)O	0.0

C16H22ClNO2S (±0.3 kcal/mol)

isomer	ΔH relative to the lowest isomer listed (kcal/mol)
O=C[C@@H]1CCCNC[C@@H]1OCc1cc(CCS)ccc1Cl	0.9
O=C[C@@H]1CCCNC[C@H]1OCc1cc(CCS)ccc1Cl	0.0